A distorted molecule, computed positions (Å), displacements from the relaxed shape (Å), forces (kJ/mol/Å, ±0.9) and work on the way back, half of force times distance (kJ/mol). Atoms in the order of the SMILES, hydrogens last

## C=C[C@@H](c1ccccc1)c1ccc(N)cc1

atom  x (Å)   y (Å)   z (Å)   dx (Å)  dy (Å)  dz (Å)  Fx (kJ/mol/Å)  Fy (kJ/mol/Å)  Fz (kJ/mol/Å)  work (kJ/mol)
C1    1.914   -1.285  2.223   -0.001  -0.005  -0.029  94.9           -0.5           87.6           1.3
C2    0.780   -1.673  1.629   -0.012  -0.029  -0.004  138.2          225.8          48.0           4.2
C3    -0.225  -0.736  1.062   0.030   -0.021  -0.009  -166.5         42.9           74.6           3.3
C4    0.013   0.737   1.365   -0.027  -0.004  -0.010  56.4           85.7           94.4           1.4
C5    -0.382  1.328   2.598   -0.007  0.044   0.006   -47.7          -278.9         -128.5         6.4
C6    -0.076  2.616   2.884   0.009   0.013   -0.037  -87.0          54.9           223.1          4.2
C7    0.623   3.408   2.029   -0.007  0.008   -0.005  74.6           96.8           -61.0          -0.3
C8    1.030   2.887   0.809   -0.017  0.018   -0.010  50.5           42.1           0.0            0.1
C9    0.754   1.566   0.524   0.002   0.017   0.033   15.1           -161.4         -233.4         5.2
C10   -0.472  -0.960  -0.399  0.018   0.007   0.006   -121.9         4.8            -7.8           1.1
C11   0.503   -1.411  -1.257  -0.007  0.038   -0.011  170.1          -73.6          44.6           2.2
C12   0.292   -1.635  -2.591  0.008   -0.007  0.015   -188.2         37.4           -132.5         1.9
C13   -0.996  -1.350  -3.175  -0.038  -0.022  -0.012  171.0          19.2           127.7          4.2
N14   -1.231  -1.541  -4.519  -0.019  0.028   -0.002  -105.2         -13.1          24.1           -0.8
C15   -1.963  -0.844  -2.321  0.003   0.002   0.005   -70.0          -17.5          35.1           0.0
C16   -1.737  -0.704  -0.941  -0.008  -0.033  0.029   82.1           -0.2           -100.4         1.8
H17   2.629   -2.043  2.650   0.024   -0.018  0.027   -82.7          83.8           -56.0          2.5
H18   2.180   -0.210  2.400   0.011   0.030   -0.003  -35.6          -112.6         -32.1          1.8
H19   0.586   -2.677  1.514   0.006   0.023   0.016   -46.1          -204.2         -25.1          2.7
H20   -1.195  -0.989  1.593   -0.003  -0.029  0.011   77.2           21.0           -51.7          0.7
H21   -0.934  0.652   3.264   -0.007  -0.011  -0.022  17.3           60.9           6.2            0.5
H22   -0.401  3.005   3.861   0.017   -0.003  -0.006  21.8           -5.6           -52.6          -0.4
H23   0.876   4.411   2.354   0.020   -0.016  0.069   -2.2           -1.9           -30.4          1.1
H24   1.622   3.466   0.100   0.022   -0.017  -0.021  -24.1          -6.2           25.9           0.5
H25   1.091   1.122   -0.481  0.021   -0.025  -0.020  -43.7          79.5           156.6          3.0
H26   1.497   -1.664  -0.841  0.013   0.023   -0.004  -60.9          26.1           -27.3          0.0
H27   1.058   -2.002  -3.243  -0.017  0.009   -0.004  40.9           -16.8          -7.3           0.4
H28   -1.962  -0.977  -4.923  -0.018  0.020   -0.018  10.1           -7.4           9.7            0.3
H29   -0.421  -1.564  -5.070  -0.030  -0.015  0.029   94.9           -2.2           -76.8          2.5
H30   -2.942  -0.630  -2.753  -0.001  -0.012  -0.014  15.7           5.3            28.7           0.2
H31   -2.513  -0.324  -0.319  0.010   -0.034  0.021   -48.7          15.9           36.7           0.1

Sum of the work: 52.2 kJ/mol. Energy above the relaxed shape: 52.7 kJ/mol